**Computed conformers of CC(=O)c1cc2ccc(C#N)cc2o1 (isolated molecules, atoms numbered as in the SMILES, hydrogens last, ±0.004 eV)**

conformer: shape; energy above the lowest (eV)
1: C1-C2-C4-C5 180°; 0.000
2: C1-C2-C4-C5 0°; 0.062